**Calculated reaction enthalpies from bond strengths (gas phase, 298.15 K, bond dissociation enthalpies in kJ/mol, ±2 kJ/mol)**

CCC(=O)C=CCN + S -> CCC(=O)S + C=CCN: ΔH 8 kJ/mol
  broken: C-C in CCC(=O)C=CCN 405, S-H in S 380
  formed: C-S in CCC(=O)S 311, C-H in C=CCN 466

CCC(=O)C=CCNC(C)=O + Cl -> CCl + CC(=O)C=CCNC(C)=O: ΔH 32 kJ/mol
  broken: C-C in CCC(=O)C=CCNC(C)=O 354, Cl-H in Cl 431
  formed: C-Cl in CCl 350, C-H in CC(=O)C=CCNC(C)=O 403

CCC(=O)C=CCOC + C -> CCC + COCC=CC=O: ΔH 37 kJ/mol
  broken: C-C in CCC(=O)C=CCOC 349, C-H in C 438
  formed: C-C in CCC 372, C-H in COCC=CC=O 378

CCC(=O)C=CCS + CCl -> CCCC(=O)C=CCS + Cl: ΔH -29 kJ/mol
  broken: C-H in CCC(=O)C=CCS 426, C-Cl in CCl 350
  formed: C-C in CCCC(=O)C=CCS 374, H-Cl in Cl 431

CCC=CC(=O)CBr + S -> CCC=CS + O=CCBr: ΔH 51 kJ/mol
  broken: C-C in CCC=CC(=O)CBr 406, S-H in S 380
  formed: C-S in CCC=CS 364, C-H in O=CCBr 371

CCC=CC(=O)CC(C)(C)C + S -> CCC=CS + CC(C)(C)CC=O: ΔH 49 kJ/mol
  broken: C-C in CCC=CC(=O)CC(C)(C)C 402, S-H in S 380
  formed: C-S in CCC=CS 364, C-H in CC(C)(C)CC=O 369

CCC=CC(=O)CC(C)C + BrBr -> CBr + CCC=CC(=O)CC(C)Br: ΔH -30 kJ/mol
  broken: C-C in CCC=CC(=O)CC(C)C 370, Br-Br in BrBr 192
  formed: C-Br in CBr 294, C-Br in CCC=CC(=O)CC(C)Br 298

CCC=CC(=O)CCO + Br -> O=C(C=CBr)CCO + CC: ΔH 34 kJ/mol
  broken: C-C in CCC=CC(=O)CCO 425, Br-H in Br 365
  formed: C-Br in O=C(C=CBr)CCO 333, C-H in CC 423

CCC=CC(=O)CN(C)C + OO -> CCC=CO + CN(C)CC(=O)O: ΔH -298 kJ/mol
  broken: C-C in CCC=CC(=O)CN(C)C 401, O-O in OO 210
  formed: C-O in CCC=CO 456, C-O in CN(C)CC(=O)O 453

CCC=CC(=O)CNC(C)=O + S -> CC(=O)S + CCC=CC(=O)CN: ΔH 60 kJ/mol
  broken: C-N in CCC=CC(=O)CNC(C)=O 409, S-H in S 380
  formed: C-S in CC(=O)S 310, N-H in CCC=CC(=O)CN 419